Relaxed molecules: calculated positions (Å); atoms in the order of the SMILES, hydrogens last

C=C(CO/C=C/B(O)O)NC(C)=O

C5=C6 E: O4 and B7 on opposite sides

atom,x (Å),y (Å),z (Å)
C1,-0.462,2.897,0.343
C2,-0.492,1.634,0.774
C3,0.001,0.470,-0.035
O4,0.391,0.958,-1.305
C5,0.859,0.032,-2.166
C6,0.992,-1.290,-1.975
B7,1.545,-2.173,-3.109
O8,1.903,-1.584,-4.298
O9,1.656,-3.518,-2.877
N10,-1.038,1.345,2.040
C11,-1.040,0.154,2.714
C12,-1.756,0.193,4.043
O13,-0.540,-0.867,2.285
H14,-0.835,3.702,0.962
H15,-0.073,3.129,-0.632
H16,0.842,-0.017,0.458
H17,-0.785,-0.279,-0.142
H18,1.136,0.500,-3.101
H19,0.713,-1.739,-1.032
H20,2.239,-2.186,-4.961
H21,2.004,-4.030,-3.607
H22,-1.444,2.131,2.517
H23,-2.757,-0.215,3.909
H24,-1.842,1.195,4.457
H25,-1.221,-0.446,4.739

O=[N+]([O-])c1ccc(C[C@H](Cl)CCl)cc1

C9 [C@H]: H19, Cl10, C11 anticlockwise seen from C8

atom,x (Å),y (Å),z (Å)
O1,-0.031,4.609,-0.123
N2,-0.372,3.752,-0.926
O3,-0.659,3.967,-2.094
C4,-0.440,2.364,-0.452
C5,-0.135,2.093,0.872
C6,-0.200,0.776,1.309
C7,-0.558,-0.253,0.436
C8,-0.596,-1.681,0.905
C9,0.741,-2.416,0.806
Cl10,1.931,-1.722,1.958
C11,1.398,-2.376,-0.558
Cl12,0.379,-3.222,-1.757
C13,-0.867,0.062,-0.889
C14,-0.810,1.372,-1.345
H15,0.142,2.898,1.533
H16,0.032,0.546,2.339
H17,-0.927,-1.730,1.941
H18,-1.311,-2.245,0.303
H19,0.604,-3.449,1.115
H20,2.354,-2.887,-0.536
H21,1.532,-1.355,-0.902
H22,-1.153,-0.728,-1.571
H23,-1.048,1.630,-2.364